## Torsional profiles, calculated (gas phase, the rest relaxed at each angle, atoms numbered as in the SMILES, hydrogens last, ±0.004 eV)

### C=C(c1ccc(C)cc1)[C@@H]1CO1

| C1-C2-C3-C4 angle (degrees) | energy (eV) |
| --- | --- |
| -165 | 0.014 |
| -150 | 0.001 |
| -135 | 0.014 |
| -120 | 0.050 |
| -105 | 0.089 |
| -90 | 0.105 |
| -75 | 0.089 |
| -60 | 0.061 |
| -45 | 0.043 |
| -30 | 0.048 |
| -15 | 0.055 |
| 0 | 0.040 |
| 15 | 0.014 |
| 30 | 0.000 |
| 45 | 0.014 |
| 60 | 0.049 |
| 75 | 0.087 |
| 90 | 0.104 |
| 105 | 0.090 |
| 120 | 0.061 |
| 135 | 0.044 |
| 150 | 0.049 |
| 165 | 0.055 |
| 180 | 0.042 |

### COCN(C)C

| C1-O2-C3-N4 angle (degrees) | energy (eV) |
| --- | --- |
| -165 | 0.012 |
| -150 | 0.041 |
| -135 | 0.064 |
| -120 | 0.069 |
| -105 | 0.065 |
| -90 | 0.072 |
| -75 | 0.079 |
| -60 | 0.096 |
| -45 | 0.145 |
| -30 | 0.225 |
| -15 | 0.303 |
| 0 | 0.343 |
| 15 | 0.303 |
| 30 | 0.225 |
| 45 | 0.145 |
| 60 | 0.096 |
| 75 | 0.079 |
| 90 | 0.072 |
| 105 | 0.065 |
| 120 | 0.069 |
| 135 | 0.064 |
| 150 | 0.041 |
| 165 | 0.012 |
| 180 | 0.000 |

### CCCC(=O)F

| C1-C2-C3-C4 angle (degrees) | energy (eV) |
| --- | --- |
| -165 | 0.025 |
| -150 | 0.069 |
| -135 | 0.116 |
| -120 | 0.133 |
| -105 | 0.110 |
| -90 | 0.067 |
| -75 | 0.020 |
| -60 | 0.000 |
| -45 | 0.021 |
| -30 | 0.080 |
| -15 | 0.148 |
| 0 | 0.186 |
| 15 | 0.148 |
| 30 | 0.080 |
| 45 | 0.021 |
| 60 | 0.000 |
| 75 | 0.020 |
| 90 | 0.067 |
| 105 | 0.110 |
| 120 | 0.133 |
| 135 | 0.116 |
| 150 | 0.069 |
| 165 | 0.025 |
| 180 | 0.008 |

### CC(C)[C@@H](C)Cl

| C1-C2-C4-C5 angle (degrees) | energy (eV) |
| --- | --- |
| -165 | 0.046 |
| -150 | 0.103 |
| -135 | 0.175 |
| -120 | 0.215 |
| -105 | 0.182 |
| -90 | 0.099 |
| -75 | 0.026 |
| -60 | 0.000 |
| -45 | 0.030 |
| -30 | 0.122 |
| -15 | 0.249 |
| 0 | 0.343 |
| 15 | 0.312 |
| 30 | 0.195 |
| 45 | 0.086 |
| 60 | 0.028 |
| 75 | 0.020 |
| 90 | 0.069 |
| 105 | 0.158 |
| 120 | 0.221 |
| 135 | 0.193 |
| 150 | 0.107 |
| 165 | 0.034 |
| 180 | 0.015 |